Conformers of CC(C)(C)C1=C[C@H](c2ccco2)C1, computed (gas phase, atoms numbered as in the SMILES, hydrogens last, ±0.004 eV)

conformer: shape | energy above the lowest (eV)
1: C1-C2-C5-C6 -120°; C6-C7-C8-C9 -5° | 0.000
2: C1-C2-C5-C6 -120°; C6-C7-C8-C9 0° | 0.001
3: C1-C2-C5-C6 0°; C6-C7-C8-C9 131° | 0.011